A relaxed molecule, calculated positions (Å). Atoms in no particular order

atom,x (Å),y (Å),z (Å)
H1,-5.779,-1.414,-3.222
H2,-2.819,1.708,-2.254
C3,1.085,0.671,3.184
H4,0.476,1.131,3.947
C5,2.643,-0.505,1.212
C6,-2.443,-0.386,-1.999
C7,-0.839,1.347,-1.496
H8,3.575,-1.593,2.809
C9,2.826,-0.860,2.545
H10,2.188,-0.544,4.571
C11,2.049,-0.272,3.534
H12,-0.583,2.399,-1.461
C13,1.682,0.435,0.850
C14,-3.734,-0.787,-2.467
H15,1.578,1.885,-0.723
C16,-4.823,-1.124,-2.867
C17,1.462,0.808,-0.596
H18,0.144,1.742,1.582
C19,-2.098,0.965,-1.943
H20,2.230,0.330,-1.206
C21,0.903,1.018,1.852
H22,-1.769,-2.391,-1.634
C23,-0.256,-0.951,-1.146
C24,-1.505,-1.345,-1.594
H25,0.457,-1.700,-0.824
C26,0.097,0.399,-1.094
H27,3.253,-0.963,0.444

SMILES: C#Cc1ccc(Cc2ccccc2)cc1